Calculated positions (Å), relaxed molecules. Atoms in no particular order

atom x y z
C1 -0.20 -2.62 -2.25
O2 -1.60 -0.38 1.89
H3 -3.65 0.63 0.62
O4 2.97 -0.09 -1.39
O5 -1.82 1.59 0.82
H6 -3.42 1.53 2.13
C7 0.30 -0.88 -0.66
H8 0.06 -3.30 -3.05
O9 0.91 1.55 1.87
C10 -1.13 0.57 1.31
H11 -3.64 2.42 0.60
C12 0.69 -1.76 -1.73
C13 2.49 0.29 -0.33
N14 3.21 0.94 0.60
C15 1.04 0.04 0.01
C16 0.37 0.78 1.10
H17 2.75 1.38 1.38
H18 4.15 1.18 0.35
H19 -0.73 -1.01 -0.34
C20 -3.23 1.53 1.06
H21 -1.22 -2.66 -1.87
H22 1.70 -1.71 -2.10

Bonds of each atom but hydrogen, with their lengths:
C1: H8 1.08, C12 1.34, H21 1.09
O2: C10 1.21
O4: C13 1.22
O5: C10 1.33, C20 1.43
C7: C12 1.44, C15 1.36, H19 1.09
O9: C16 1.22
C10: O2 1.21, O5 1.33, C16 1.53
C12: C1 1.34, C7 1.44, H22 1.08
C13: O4 1.22, N14 1.34, C15 1.51
N14: C13 1.34, H17 1.01, H18 1.00
C15: C7 1.36, C13 1.51, C16 1.48
C16: O9 1.22, C10 1.53, C15 1.48
C20: H3 1.09, O5 1.43, H6 1.09, H11 1.08

Double bonds: C1=C12, O2=C10, O4=C13, C7=C15, O9=C16

SMILES: C=C/C=C(\C(N)=O)C(=O)C(=O)OC

Atoms in the order of the SMILES: C1, C12, C7, C15, C13, N14, O4, C16, O9, C10, O2, O5, C20


atom x y z
N1 -2.24 0.01 0.00
C2 2.22 -2.13 0.82
H3 -1.71 2.08 0.36
H4 -0.71 0.49 -2.08
H5 -2.47 -0.19 0.96
C6 1.78 -0.74 0.71
O7 3.25 -2.49 1.35
H8 -0.42 2.27 -1.77
C9 0.63 -0.44 0.10
C10 0.11 0.92 -0.07
H11 2.43 0.02 1.14
H12 0.69 1.70 0.39
C13 -1.39 1.16 -0.11
H14 -3.12 0.17 -0.49
H15 1.53 -2.87 0.37
H16 0.02 -1.24 -0.31
C17 -0.60 1.28 -1.36

Bonds of each atom but hydrogen, with their lengths:
N1: H5 1.01, C13 1.43, H14 1.02
C2: C6 1.46, O7 1.21, H15 1.11
C6: C2 1.46, C9 1.34, H11 1.09
O7: C2 1.21
C9: C6 1.34, C10 1.47, H16 1.09
C10: C9 1.47, H12 1.08, C13 1.52, C17 1.52
C13: N1 1.43, H3 1.08, C10 1.52, C17 1.48
C17: H4 1.07, H8 1.09, C10 1.52, C13 1.48

Double bonds: C2=O7, C6=C9

SMILES: N[C@@H]1C[C@@H]1/C=C/C=O

Atoms in the order of the SMILES: N1, C13, C17, C10, C9, C6, C2, O7


atom x y z
H1 -3.95 1.16 0.25
H2 -1.30 -1.41 -1.82
H3 3.17 0.69 -0.53
C4 -0.26 -1.68 0.78
H5 -1.29 -1.51 1.09
Si6 1.96 1.52 -0.40
H7 -0.63 0.17 -2.16
H8 1.49 1.88 -1.76
O9 1.78 0.43 2.56
C10 0.62 0.50 0.42
H11 2.24 2.75 0.36
H12 -0.11 -2.73 0.54
C13 0.13 -0.73 -0.36
C14 -2.17 0.17 -0.74
O15 0.61 -1.35 1.87
C16 -1.00 -0.47 -1.36
C17 1.08 -0.09 1.73
H18 -0.24 1.15 0.65
H19 0.96 -1.17 -0.91
C20 -3.11 0.70 -0.21

Bonds of each atom but hydrogen, with their lengths:
C4: H5 1.09, H12 1.09, C13 1.53, O15 1.43
Si6: H3 1.47, H8 1.48, C10 1.87, H11 1.47
O9: C17 1.20
C10: Si6 1.87, C13 1.54, C17 1.51, H18 1.10
C13: C4 1.53, C10 1.54, C16 1.53, H19 1.09
C14: C16 1.47, C20 1.20
O15: C4 1.43, C17 1.35
C16: H2 1.09, H7 1.09, C13 1.53, C14 1.47
C17: O9 1.20, C10 1.51, O15 1.35
C20: H1 1.06, C14 1.20

Double bond: O9=C17
Triple bond: C14#C20

SMILES: C#CC[C@@H]1COC(=O)[C@H]1[SiH3]

Atoms in the order of the SMILES: C20, C14, C16, C13, C4, O15, C17, O9, C10, Si6